Conformers (calculated, gas phase, atoms numbered as in the SMILES, hydrogens last, ±0.1 kcal/mol):

CCCCSC

conformer: shape | ΔE (kcal/mol)
1: C1-C2-C3-C4 179°; C2-C3-C4-S5 -178°; C3-C4-S5-C6 -70° | 0.00
2: C1-C2-C3-C4 -178°; C2-C3-C4-S5 -62°; C3-C4-S5-C6 -67° | 0.09
3: C1-C2-C3-C4 -179°; C2-C3-C4-S5 180°; C3-C4-S5-C6 179° | 0.13
4: C1-C2-C3-C4 -59°; C2-C3-C4-S5 -57°; C3-C4-S5-C6 -63° | 0.25
5: C1-C2-C3-C4 178°; C2-C3-C4-S5 65°; C3-C4-S5-C6 178° | 0.38

C=C[C@H]1CC(=O)N(C(=O)OC)C1

1: C1-C2-C3-C4 7°; C5-N7-C8-O9 169°; N7-C8-O10-C11 179° | 0.00
2: C1-C2-C3-C4 -7°; C5-N7-C8-O9 -174°; N7-C8-O10-C11 -180° | 0.05
3: C1-C2-C3-C4 123°; C5-N7-C8-O9 -172°; N7-C8-O10-C11 -180° | 0.06
4: C1-C2-C3-C4 -127°; C5-N7-C8-O9 169°; N7-C8-O10-C11 179° | 0.25

CC(C)(C)ONc1ccc2ncncc2c1OC[C@H]1C[C@H]1Cl

1: C1-C2-O5-N6 -60°; C2-O5-N6-C7 -131°; O5-N6-C7-C8 31°; C15-C16-O17-C18 97°; C16-O17-C18-C19 -174° | 0.00
2: C1-C2-O5-N6 -59°; C2-O5-N6-C7 135°; O5-N6-C7-C8 -34°; C15-C16-O17-C18 -78°; C16-O17-C18-C19 -63° | 0.50
3: C1-C2-O5-N6 180°; C2-O5-N6-C7 -130°; O5-N6-C7-C8 25°; C15-C16-O17-C18 104°; C16-O17-C18-C19 -64° | 1.18
4: C1-C2-O5-N6 60°; C2-O5-N6-C7 132°; O5-N6-C7-C8 -29°; C15-C16-O17-C18 -103°; C16-O17-C18-C19 73° | 1.78
5: C1-C2-O5-N6 64°; C2-O5-N6-C7 -137°; O5-N6-C7-C8 45°; C15-C16-O17-C18 -84°; C16-O17-C18-C19 179° | 2.29

NC(=O)n1nnc(O[C@H]2CCCC[C@H](N)N(C(=O)O)C2)n1

1: H22-N1-C2-O3 0°; N1-C2-N4-N5 1°; N6-C7-O8-C9 -179°; C7-O8-C9-C10 76°; C13-C14-N15-H34 -57° | 0.00
2: H22-N1-C2-O3 178°; N1-C2-N4-N5 -1°; N6-C7-O8-C9 172°; C7-O8-C9-C10 153°; C13-C14-N15-H34 164° | 0.65
3: H22-N1-C2-O3 -180°; N1-C2-N4-N5 1°; N6-C7-O8-C9 -1°; C7-O8-C9-C10 155°; C13-C14-N15-H34 -63°; hydrogen bond N15-H···O18 2.29 Å | 1.26
4: H22-N1-C2-O3 0°; N1-C2-N4-N5 -1°; N6-C7-O8-C9 -8°; C7-O8-C9-C10 157°; C13-C14-N15-H34 -64°; hydrogen bond N15-H···O18 2.28 Å | 1.27
5: H22-N1-C2-O3 180°; N1-C2-N4-N5 -180°; N6-C7-O8-C9 6°; C7-O8-C9-C10 79°; C13-C14-N15-H34 -66° | 1.55

CC(=O)N[C@H](C[N+](=O)[O-])O[C@H]1C[C@H]1Cl

1: C1-C2-N4-C5 -177°; C2-N4-C5-C6 -142°; N4-C5-C6-N7 -68°; C5-C6-N7-O8 56°; N4-C5-O10-C11 -75°; hydrogen bond N4-H···O8 2.14 Å | 0.00
2: C1-C2-N4-C5 -178°; C2-N4-C5-C6 -141°; N4-C5-C6-N7 -69°; C5-C6-N7-O8 -128°; N4-C5-O10-C11 -76°; hydrogen bond N4-H···O9 2.15 Å | 0.04
3: C1-C2-N4-C5 175°; C2-N4-C5-C6 -150°; N4-C5-C6-N7 49°; C5-C6-N7-O8 -95°; N4-C5-O10-C11 -88° | 1.37
4: C1-C2-N4-C5 167°; C2-N4-C5-C6 44°; N4-C5-C6-N7 164°; C5-C6-N7-O8 125°; N4-C5-O10-C11 51° | 3.25
5: C1-C2-N4-C5 -176°; C2-N4-C5-C6 -141°; N4-C5-C6-N7 175°; C5-C6-N7-O8 113°; N4-C5-O10-C11 -72° | 3.33

CC(=O)N[C@H](C[N+](=O)[O-])O[C@@H]1C[C@H]1Cl

1: C1-C2-N4-C5 -173°; C2-N4-C5-C6 -144°; N4-C5-C6-N7 -68°; C5-C6-N7-O8 -130°; N4-C5-O10-C11 -54°; hydrogen bond N4-H···O9 2.15 Å | 0.00
2: C1-C2-N4-C5 -174°; C2-N4-C5-C6 -159°; N4-C5-C6-N7 -69°; C5-C6-N7-O8 62°; N4-C5-O10-C11 -150°; hydrogen bond N4-H···O8 2.16 Å | 1.13
3: C1-C2-N4-C5 -177°; C2-N4-C5-C6 -87°; N4-C5-C6-N7 180°; C5-C6-N7-O8 -42°; N4-C5-O10-C11 -83° | 2.53
4: C1-C2-N4-C5 -180°; C2-N4-C5-C6 -84°; N4-C5-C6-N7 179°; C5-C6-N7-O8 -41°; N4-C5-O10-C11 -83° | 2.54
5: C1-C2-N4-C5 -178°; C2-N4-C5-C6 -162°; N4-C5-C6-N7 56°; C5-C6-N7-O8 82°; N4-C5-O10-C11 -145° | 2.73